Calculated positions (Å), a relaxed molecule. Atoms in no particular order

{"atoms": ["H", "C", "H", "O", "C", "C", "C", "H", "N", "H", "O", "H", "C", "H", "C", "C", "H"],
 "positions": [[-0.136, -1.241, -1.577], [0.384, 0.557, 0.528], [-0.34, 4.333, -1.355], [-0.206, 3.398, -1.553], [-0.641, -1.799, 0.498], [-0.048, 2.78, -0.364], [-0.624, -2.98, 1.318], [0.392, 1.033, 1.501], [-0.587, -3.93, 1.978], [1.393, -1.267, 1.122], [-0.085, 3.367, 0.686], [0.173, 0.949, -1.551], [0.269, -1.73, -0.706], [-1.597, -1.304, 0.424], [0.591, -0.903, 0.494], [0.174, 1.33, -0.54], [0.889, -2.59, -0.901]]}

Bonds of each atom but hydrogen, with their lengths:
C2: H8 1.083, C15 1.475, C16 1.335
O4: H3 0.965, C6 1.349
C5: C7 1.438, C13 1.511, H14 1.079, C15 1.523
C6: O4 1.349, O11 1.204, C16 1.477
C7: C5 1.438, N9 1.157
N9: C7 1.157
O11: C6 1.204
C13: H1 1.078, C5 1.511, C15 1.493, H17 1.078
C15: C2 1.475, C5 1.523, H10 1.082, C13 1.493
C16: C2 1.335, C6 1.477, H12 1.080

Double bonds: C2=C16, C6=O11
Triple bond: C7#N9

SMILES: N#C[C@@H]1C[C@H]1/C=C/C(=O)O

Atoms in the order of the SMILES: N9, C7, C5, C13, C15, C2, C16, C6, O11, O4